**Tautomeric equilibria, computed (isolated molecules, 298.15 K, from a machine-learned potential, ±0.5 kcal/mol)**

| tautomer A | tautomer B | ΔH (A to B) (kcal/mol) | ΔG (A to B) (kcal/mol) |
| --- | --- | --- | --- |
| COC1CC(F)CCC1=O | COC1CC(F)CC=C1O | 8.5 | 8.3 |
| COC1CC(F)CCC1=O | COC1=C(O)CCC(F)C1 | 6.3 | 6.1 |
| COC1CC(N(C)C)CCC1=O | COC1=C(O)CCC(N(C)C)C1 | 6.9 | 6.5 |
| COC1CC(N(C)C)CCC1=O | COC1CC(N(C)C)CC=C1O | 8.6 | 8.3 |
| COC1CC(OC(C)=O)CCC1=O | C=C(O)OC1CC=C(O)C(OC)C1 | 34.3 | 35.3 |
| COC1CC(OC(C)=O)CCC1=O | C=C(O)OC1CCC(O)=C(OC)C1 | 32.5 | 33.2 |
| COC1CC(OC(C)=O)CCC1=O | COC1=C(O)CCC(OC(C)=O)C1 | 6.2 | 6.2 |
| COC1CC(OC(C)=O)CCC1=O | C=C(O)OC1CCC(=O)C(OC)C1 | 27.4 | 28.3 |
| COC1CC(S)CCC1=O | COC1CC(S)CC=C1O | 8.7 | 9.2 |
| COC1CC(S)CCC1=O | COC1=C(O)CCC(S)C1 | 6.6 | 6.6 |